Bonds broken and formed (calculated, gas phase, 298.15 K, bond dissociation enthalpies in kJ/mol, ±2 kJ/mol):

CCc1ccc(CC)s1 + chlorine (ClCl) → CCc1ccc(Cl)s1 + chloroethane (CCCl); broken C-C in CCc1ccc(CC)s1 447.8, Cl-Cl in chlorine (ClCl) 242.0; formed C-Cl in CCc1ccc(Cl)s1 409.6, C-Cl in chloroethane (CCCl) 354.2; ΔH 689.8 - 763.8 = -74.0 kJ/mol

N#CCC(=O)CN + chlorine (ClCl) → N#CCC(=O)Cl + NCCl; broken C-C in N#CCC(=O)CN 332.4, Cl-Cl in chlorine (ClCl) 242.0; formed C-Cl in N#CCC(=O)Cl 347.7, C-Cl in NCCl 342.8; ΔH 574.4 - 690.5 = -116.1 kJ/mol

CN(C)c1ccc(CN)nc1 + hydrogen ([H][H]) → dimethylamine (CNC) + 2-aminomethylpyridine (NCc1ccccn1); broken N-C in CN(C)c1ccc(CN)nc1 396.7, H-H in hydrogen ([H][H]) 435.4; formed N-H in dimethylamine (CNC) 392.6, C-H in 2-aminomethylpyridine (NCc1ccccn1) 474.1; ΔH 832.1 - 866.7 = -34.6 kJ/mol

C=CCC(=O)CCN + chloromethane (CCl) → CC=CCC(=O)CCN + hydrogen chloride (Cl); broken C-H in C=CCC(=O)CCN 463.9, C-Cl in chloromethane (CCl) 349.7; formed C-C in CC=CCC(=O)CCN 424.8, H-Cl in hydrogen chloride (Cl) 431.1; ΔH 813.6 - 855.9 = -42.3 kJ/mol

C#CC1CCCC1Cl + methane (C) → C#CC1CCCC1C + hydrogen chloride (Cl); broken C-Cl in C#CC1CCCC1Cl 351.2, C-H in methane (C) 438.0; formed C-C in C#CC1CCCC1C 370.0, Cl-H in hydrogen chloride (Cl) 431.1; ΔH 789.2 - 801.1 = -11.9 kJ/mol